# Calculated reaction enthalpies from bond strengths (isolated molecules, 298.15 K, bond dissociation enthalpies in kJ/mol, ±2 kJ/mol)

CCc1ccc(C2CC2)cc1 + ammonia (N) -> NCc1ccc(C2CC2)cc1 + methane (C); broken C-C in CCc1ccc(C2CC2)cc1 321.8, N-H in ammonia (N) 448.6; formed C-N in NCc1ccc(C2CC2)cc1 303.7, C-H in methane (C) 438.0; ΔH 770.4 - 741.7 = 28.7 kJ/mol

COC(=O)C(C)(N)O + hydrogen ([H][H]) -> water (O) + COC(=O)C(C)N; broken O-C in COC(=O)C(C)(N)O 338.3, H-H in hydrogen ([H][H]) 435.4; formed O-H in water (O) 496.4, C-H in COC(=O)C(C)N 331.1; ΔH 773.7 - 827.5 = -53.8 kJ/mol

COC(=O)C1CCCN1 + methane (C) -> CC(=O)C1CCCN1 + methanol (CO); broken C-O in COC(=O)C1CCCN1 416.8, C-H in methane (C) 438.0; formed C-C in CC(=O)C1CCCN1 353.6, O-H in methanol (CO) 438.1; ΔH 854.8 - 791.7 = 63.1 kJ/mol

CC(=O)Nc1ccc2cccc([N+](=O)[O-])c2c1 + water (O) -> acetic acid (CC(=O)O) + Nc1ccc2cccc([N+](=O)[O-])c2c1; broken C-N in CC(=O)Nc1ccc2cccc([N+](=O)[O-])c2c1 347.0, O-H in water (O) 496.4; formed C-O in acetic acid (CC(=O)O) 457.5, N-H in Nc1ccc2cccc([N+](=O)[O-])c2c1 383.1; ΔH 843.4 - 840.6 = 2.8 kJ/mol

COC1C=COC1 + water (O) -> methyl hydroperoxide (COO) + C1=COCC1; broken O-C in COC1C=COC1 292.5, O-H in water (O) 496.4; formed O-O in methyl hydroperoxide (COO) 184.3, C-H in C1=COCC1 344.4; ΔH 788.9 - 528.7 = 260.2 kJ/mol